**Reaction enthalpies from bond strengths (computed, gas phase, 298.15 K, bond dissociation enthalpies in kJ/mol, ±3 kJ/mol)**

CC(C)c1ccc2nc([N+](=O)[O-])[nH]c2c1 + CCl (chloromethane) → CC (ethane) + CC(Cl)c1ccc2nc([N+](=O)[O-])[nH]c2c1
Broken: C-C in CC(C)c1ccc2nc([N+](=O)[O-])[nH]c2c1 316, C-Cl in CCl (chloromethane) 350
Formed: C-C in CC (ethane) 377, C-Cl in CC(Cl)c1ccc2nc([N+](=O)[O-])[nH]c2c1 296
ΔH = 666 - 673 = -7 kJ/mol